Distorted molecules, calculated positions (Å) and forces (kcal/mol/Å, ±0.2). Atoms in the order of the SMILES, hydrogens last

**C=C(C)/C(C)=C\Br**

Energy above the relaxed shape: 3.4 kcal/mol

C1: at (1.178, 1.226, 0.918); force (3.6, -1.9, 6.3)
C2: at (0.213, 0.331, 0.627); force (11.7, 28.4, 24.3)
C3: at (-0.891, 0.040, 1.609); force (-4.5, 18.2, 7.4)
C4: at (0.168, -0.331, -0.677); force (-31.7, 16.3, -6.9)
C5: at (-0.950, 0.092, -1.604); force (26.0, 40.9, -4.0)
C6: at (0.983, -1.274, -1.072); force (21.2, -30.2, -1.0)
Br7: at (2.335, -1.990, 0.041); force (2.1, -0.7, -2.3)
H8: at (1.248, 1.750, 1.896); force (-5.9, -11.6, -19.6)
H9: at (1.981, 1.417, 0.205); force (-5.5, -0.3, 4.3)
H10: at (-0.770, 0.610, 2.556); force (1.4, -6.2, -16.9)
H11: at (-1.879, 0.302, 1.196); force (7.5, -5.6, 2.8)
H12: at (-0.873, -1.004, 1.866); force (-4.6, -13.0, 1.1)
H13: at (-1.906, -0.024, -1.154); force (-18.2, -3.1, 9.8)
H14: at (-0.821, 1.194, -1.841); force (-4.9, -26.6, 6.3)
H15: at (-0.923, -0.439, -2.533); force (0.3, -8.7, -10.6)
H16: at (0.887, -1.820, -1.999); force (1.4, 4.0, -1.0)

**Cc1ccc([C@H]2C[C@H]2/C=C/[S@@](C)=O)cc1**

Energy above the relaxed shape: 8.8 kcal/mol

C1: at (0.186, 3.541, 1.508); force (-1.5, 0.6, -0.3)
C2: at (0.286, 2.409, 0.526); force (-2.5, 7.5, 5.8)
C3: at (1.441, 1.640, 0.423); force (-22.9, 41.7, 26.3)
C4: at (1.438, 0.654, -0.492); force (130.6, -82.0, -7.9)
C5: at (0.464, 0.290, -1.336); force (-50.5, 3.9, -22.7)
C6: at (0.516, -0.830, -2.313); force (3.9, 0.1, 1.9)
C7: at (1.350, -2.047, -2.059); force (0.2, -0.6, 0.3)
C8: at (-0.144, -2.171, -1.970); force (-0.2, 0.1, 0.5)
C9: at (-0.851, -2.307, -0.684); force (-0.1, 0.2, -0.6)
C10: at (-0.291, -2.297, 0.523); force (0.5, 0.1, 0.6)
S11: at (-1.329, -2.345, 1.960); force (-0.2, 0.0, 0.0)
C12: at (-0.876, -0.701, 2.539); force (0.5, 0.0, -0.4)
O13: at (-2.733, -2.263, 1.496); force (0.1, -0.1, 0.1)
C14: at (-0.696, 1.063, -1.235); force (-9.4, 0.4, -4.3)
C15: at (-0.783, 2.104, -0.321); force (0.0, -0.6, -0.4)
H16: at (1.022, 3.531, 2.204); force (0.4, 0.0, 0.3)
H17: at (-0.738, 3.480, 2.083); force (0.1, 0.3, 0.1)
H18: at (0.188, 4.503, 0.995); force (-0.1, -0.1, 0.2)
H19: at (2.284, 1.857, 1.065); force (1.0, -3.7, -2.9)
H20: at (2.443, 0.020, -0.562); force (-48.0, 29.9, 3.3)
H21: at (0.404, -0.535, -3.349); force (0.1, 0.5, 0.5)
H22: at (1.905, -2.086, -1.133); force (0.1, 0.4, -0.2)
H23: at (1.841, -2.516, -2.897); force (-0.1, 0.1, 0.0)
H24: at (-0.634, -2.652, -2.805); force (-0.1, 0.3, -0.1)
H25: at (-1.936, -2.345, -0.714); force (-0.1, -0.1, -0.1)
H26: at (0.774, -2.272, 0.717); force (0.0, 0.1, -0.1)
H27: at (-1.442, -0.517, 3.448); force (-0.1, 0.0, 0.2)
H28: at (-1.134, 0.016, 1.761); force (0.0, 0.1, 0.1)
H29: at (0.194, -0.676, 2.746); force (-0.3, 0.1, 0.0)
H30: at (-1.543, 0.832, -1.867); force (-1.6, 0.8, -0.2)
H31: at (-1.697, 2.681, -0.255); force (0.3, 0.0, 0.0)

**CCc1cc(CN)[nH]n1**

Energy above the relaxed shape: 228.0 kcal/mol

C1: at (2.456, 1.272, -1.487); force (20.8, 134.6, 21.2)
C2: at (1.364, 0.527, -2.092); force (187.5, -251.2, 240.0)
C3: at (0.277, 0.098, -1.121); force (-31.5, 15.1, -5.1)
C4: at (0.385, -0.933, 0.244); force (-35.3, 131.3, -139.2)
C5: at (-0.874, -0.539, 0.618); force (110.2, -96.5, 50.7)
C6: at (-1.431, -1.124, 1.746); force (-11.8, -79.0, 163.3)
N7: at (-2.452, -0.310, 2.464); force (-13.5, -38.6, 11.9)
N8: at (-1.647, -0.020, -0.187); force (497.4, -109.3, -318.7)
N9: at (-1.056, 0.768, -1.413); force (111.3, -143.7, 117.2)
H10: at (1.935, 2.290, -1.126); force (29.7, -35.0, -19.4)
H11: at (3.380, 1.616, -2.122); force (-45.5, -22.4, 18.5)
H12: at (2.833, 0.968, -0.529); force (2.8, -23.5, 3.7)
H13: at (2.038, -0.516, -2.492); force (-57.2, 53.4, 18.1)
H14: at (0.935, 0.844, -2.772); force (-152.5, 138.3, -274.9)
H15: at (1.310, -1.189, 0.675); force (10.9, -7.5, 13.8)
H16: at (-0.561, -1.519, 2.488); force (-30.3, 33.5, -32.1)
H17: at (-1.811, -2.155, 1.593); force (-13.2, 18.4, -14.5)
H18: at (-2.919, -0.892, 3.259); force (33.6, 42.7, -43.1)
H19: at (-2.034, 0.567, 2.772); force (-6.7, -12.9, 9.7)
H20: at (-2.307, 0.266, 0.012); force (-606.7, 252.1, 179.0)

**O=CN(CCCO)CB(O)O**

Energy above the relaxed shape: 12.6 kcal/mol

O1: at (1.632, 0.268, 2.372); force (-18.5, -14.5, 16.7)
C2: at (0.432, 0.032, 2.156); force (64.8, 73.3, -69.9)
N3: at (-0.185, 0.676, 1.123); force (-3.6, -31.0, 28.6)
C4: at (-1.509, 0.272, 0.736); force (-5.9, 1.2, -24.7)
C5: at (-1.552, -0.416, -0.649); force (8.9, -15.4, 22.3)
C6: at (-0.728, -1.685, -0.669); force (-67.4, -33.1, -12.0)
O7: at (-0.905, -2.332, -1.952); force (-40.2, 72.0, 15.1)
C8: at (0.512, 1.668, 0.346); force (-10.5, 32.5, -21.0)
B9: at (1.639, 1.155, -0.671); force (11.7, -27.8, 68.7)
O10: at (1.599, 1.453, -1.945); force (9.8, 4.5, -61.0)
O11: at (2.640, 0.366, -0.163); force (0.6, 6.1, -31.7)
H12: at (-0.144, -0.651, 2.656); force (-34.2, -40.2, 34.9)
H13: at (-2.147, 1.147, 0.678); force (-4.0, 6.2, 2.4)
H14: at (-1.896, -0.359, 1.523); force (-4.1, -7.8, 1.4)
H15: at (-2.565, -0.674, -0.905); force (-11.1, 0.5, -1.1)
H16: at (-1.169, 0.226, -1.410); force (4.4, 16.1, -12.0)
H17: at (-1.107, -2.376, 0.105); force (2.8, 5.8, -1.8)
H18: at (0.258, -1.497, -0.464); force (60.5, 11.5, 6.8)
H19: at (-0.359, -3.056, -1.994); force (44.3, -57.0, -1.9)
H20: at (-0.263, 2.230, -0.223); force (9.2, -8.4, 8.1)
H21: at (0.937, 2.402, 1.041); force (3.4, -3.9, -1.7)
H22: at (2.325, 1.057, -2.469); force (-15.4, 9.6, 14.6)
H23: at (2.590, 0.269, 0.783); force (-5.5, -0.3, 19.0)

**COc1ccc(C(=N)CCCO)cc1**

Energy above the relaxed shape: 12.0 kcal/mol

C1: at (4.427, -2.031, 0.158); force (67.6, 22.3, -10.5)
O2: at (3.560, -1.826, -0.885); force (-30.6, 13.9, -15.5)
C3: at (2.305, -1.389, -0.552); force (-1.7, -12.3, -45.3)
C4: at (1.849, -1.208, 0.726); force (-16.8, 5.1, 23.7)
C5: at (0.504, -0.803, 0.964); force (30.5, -3.5, -44.7)
C6: at (-0.342, -0.603, -0.136); force (6.8, 1.8, 6.1)
C7: at (-1.731, -0.133, 0.057); force (-19.6, -8.1, 30.5)
N8: at (-2.730, -0.467, -0.679); force (6.4, 4.7, 0.2)
C9: at (-2.067, 0.748, 1.275); force (24.3, 12.0, -32.5)
C10: at (-1.727, 2.244, 0.887); force (-38.0, -27.3, 66.4)
C11: at (-2.370, 2.634, -0.373); force (-20.0, 31.5, -52.3)
O12: at (-3.778, 2.319, -0.483); force (24.1, -1.1, 7.3)
C13: at (0.143, -0.818, -1.450); force (16.4, 2.9, 18.8)
C14: at (1.455, -1.199, -1.686); force (-21.9, 8.9, 71.3)
H15: at (5.405, -2.329, -0.315); force (-24.1, 0.3, 13.3)
H16: at (4.085, -2.763, 0.823); force (-9.7, -28.6, 23.1)
H17: at (4.658, -1.111, 0.717); force (-6.8, -2.4, -2.0)
H18: at (2.523, -1.375, 1.564); force (-6.7, 2.3, -3.4)
H19: at (0.215, -0.603, 1.962); force (-9.3, 0.8, 16.1)
H20: at (-2.428, -1.098, -1.414); force (0.2, -1.6, -6.2)
H21: at (-3.124, 0.655, 1.478); force (-3.7, -0.2, 0.6)
H22: at (-1.492, 0.458, 2.155); force (-2.5, 1.1, -2.5)
H23: at (-2.134, 2.830, 1.750); force (9.6, -3.3, -17.5)
H24: at (-0.676, 2.374, 0.856); force (24.3, 4.9, -3.6)
H25: at (-1.842, 2.145, -1.225); force (-5.6, 10.2, 9.8)
H26: at (-2.305, 3.753, -0.520); force (0.4, -27.5, 1.9)
H27: at (-3.790, 1.366, -0.659); force (-4.5, 0.6, 1.3)
H28: at (-0.500, -0.572, -2.264); force (-7.7, -0.9, -12.0)
H29: at (1.821, -1.325, -2.640); force (18.7, -6.4, -42.2)

**C[Si](C)(C)/C=C/C=C\C=C/O**

Energy above the relaxed shape: 188.1 kcal/mol

C1: at (2.985, 1.329, -0.410); force (105.5, -1.9, -125.6)
Si2: at (1.434, 1.254, 0.454); force (14.3, -114.8, -49.2)
C3: at (1.916, 1.568, 2.105); force (-162.8, -367.3, 55.3)
C4: at (0.254, 2.174, -0.459); force (-86.4, 139.1, 134.2)
C5: at (0.912, -0.667, 0.090); force (91.7, 69.2, 85.2)
C6: at (-0.261, -1.020, -0.348); force (4.2, 23.0, -30.1)
C7: at (-0.485, -2.339, -0.540); force (-182.3, -104.7, -26.3)
C8: at (-1.957, -2.781, -0.897); force (194.8, -107.1, 20.2)
C9: at (-2.999, -2.045, -1.204); force (-115.1, 188.1, 54.4)
C10: at (-3.480, -0.813, -0.427); force (111.0, -113.6, 38.8)
O11: at (-2.982, -0.541, 0.936); force (48.0, -47.8, -70.1)
H12: at (3.569, 2.290, -0.501); force (-21.6, -7.3, 12.3)
H13: at (2.911, 1.108, -1.617); force (-12.6, 12.7, 59.4)
H14: at (3.884, 0.638, -0.301); force (-32.0, 6.3, 20.8)
H15: at (0.836, 1.343, 2.792); force (59.8, 20.2, -40.4)
H16: at (2.082, 2.391, 2.252); force (84.0, 362.4, 71.4)
H17: at (2.535, 0.856, 2.680); force (4.1, 9.8, -22.7)
H18: at (-0.103, 1.961, -1.373); force (-13.3, -17.2, -77.5)
H19: at (-0.846, 2.079, 0.250); force (67.2, 5.4, -41.5)
H20: at (0.437, 3.467, -0.302); force (-10.2, -86.9, -18.0)
H21: at (1.559, -1.451, 0.580); force (-12.8, 16.3, -18.8)
H22: at (-0.884, -0.284, -0.794); force (-21.8, 8.9, -2.8)
H23: at (0.141, -3.174, -0.285); force (10.7, 4.8, 0.9)
H24: at (-2.051, -3.945, -1.122); force (7.6, 57.8, 8.6)
H25: at (-3.637, -2.101, -2.038); force (-14.3, -21.7, -23.2)
H26: at (-4.438, -0.467, -0.537); force (-45.1, 25.9, -11.7)
H27: at (-2.058, -1.079, 0.987); force (-72.4, 40.5, -3.4)